Electron affinities of radicals, computed (isolated molecules, 298.15 K, ±2 kJ/mol)

radical: anion, electron affinity (kJ/mol)
- [O]CCc1ccsn1: [O-]CCc1ccsn1, 218.4
- CCc1cc([O])ccn1: CCc1cc([O-])ccn1, 284.2